# Bonds broken and formed, computed (gas phase, 298.15 K, bond dissociation enthalpies in kJ/mol, ±2 kJ/mol)

CCC(N)C(=O)OCCl + chloromethane, CCl -> CC(=O)OCCl + CCC(N)Cl: ΔH -25 kJ/mol
  broken: C-C in CCC(N)C(=O)OCCl 369, C-Cl in chloromethane, CCl 350
  formed: C-C in CC(=O)OCCl 393, C-Cl in CCC(N)Cl 351